## Reaction thermochemistry, computed (gas phase, 298.15 K, machine-learned potential, ±0.7 kcal/mol)

reaction	type	reaction enthalpy (kcal/mol)	ΔG (kcal/mol)
NCCC(=O)C=CF + O = NCCC(=O)C(O)CF	addition of water to the C=C bond	-9.6	2.6
NCCC(=O)C=CF + NO = NCCC(C=CF)=NO + O	oxime formation	-9.5	-8.2
NCCC(=O)C=CF + C#N = N#CC(O)(C=CF)CCN	addition of hydrogen cyanide to the carbonyl group	-10.5	1.3
NCCC(=O)C=CF + ClCl = NCC(Cl)C(=O)C=CF + Cl	chlorination of a saturated carbon	-28.0	-27.3
Nc1ccc(CC(=O)C=CCF)cc1 + O = Nc1ccc(CC(=O)CC(O)CF)cc1	addition of water to the C=C bond	-12.6	-0.6
Nc1ccc(CC(=O)C=CCF)cc1 + O[N+](=O)[O-] = Nc1ccc(CC(=O)C=CCF)c([N+](=O)[O-])c1 + O	nitration of the aromatic ring with nitric acid	-29.6	-27.4
Nc1ccc(CC(=O)C=CCF)cc1 + ClCl = Nc1ccc(CC(=O)C=CCF)c(Cl)c1 + Cl	chlorination of the aromatic ring	-29.8	-28.9
Nc1ccc(CC(=O)C=CCF)cc1 + Cl = Nc1ccc(CC(=O)C(Cl)CCF)cc1	addition of hydrogen chloride to the C=C bond	-13.8	-2.7
O=C(C=CC(F)F)CBr + C#N = N#CC(O)(C=CC(F)F)CBr	addition of hydrogen cyanide to the carbonyl group	-10.4	1.3
O=C(C=CC(F)F)CBr + C = CBr + CC(=O)C=CC(F)F	exchange of groups with methane	-0.1	-1.6
O=C(C=CC(F)F)CBr + Br = O=C(CBr)C(Br)CC(F)F	addition of hydrogen bromide to the C=C bond	-17.6	-6.3
O=C(C=CC(F)F)CBr + [H][H] = O=C(CBr)CCC(F)F	hydrogenation of the C=C bond	-32.7	-23.6
O=C(C=CC(F)F)CC1CCC1 + ClCl = O=C(C=CC(F)(F)Cl)CC1CCC1 + Cl	chlorination of a saturated carbon	-29.3	-28.2
O=C(C=CC(F)F)CC1CCC1 + [H][H] = O=C(CCC(F)F)CC1CCC1	hydrogenation of the C=C bond	-32.4	-23.4
O=C(C=CC(F)F)CC1CCC1 + O = O=C(CC1CCC1)C(O)CC(F)F	addition of water to the C=C bond	-14.2	-2.0
O=C(C=CC(F)F)CC1CCC1 + Cl = O=C(CC1CCC1)C(Cl)CC(F)F	addition of hydrogen chloride to the C=C bond	-14.5	-3.1
O=C(C=CC1CC1)Cc1ccccc1 + [H][H] = O=C(CCC1CC1)Cc1ccccc1	hydrogenation of the C=C bond	-26.1	-17.2
O=C(C=CC1CC1)Cc1ccccc1 + CO = COC(O)(C=CC1CC1)Cc1ccccc1	addition of methanol to the carbonyl group	-6.3	6.7
O=C(C=CC1CC1)Cc1ccccc1 + O = O=C(Cc1ccccc1)CC(O)C1CC1	addition of water to the C=C bond	-9.7	2.4
O=C(C=CC1CC1)Cc1ccccc1 + CN = CN=C(C=CC1CC1)Cc1ccccc1 + O	imine formation with methylamine	0.9	2.2
O=C(C=CC1CCC1)COC(F)(F)F + C = C=CC1CCC1 + CC(=O)COC(F)(F)F	exchange of groups with methane	5.7	3.1
O=C(C=CC1CCC1)COC(F)(F)F + O = O=C(COC(F)(F)F)C(O)CC1CCC1	addition of water to the C=C bond	-6.8	5.5
O=C(C=CC1CCC1)COC(F)(F)F + Cl = O=C(COC(F)(F)F)C(Cl)CC1CCC1	addition of hydrogen chloride to the C=C bond	-10.0	1.6
O=C(C=CC1CCC1)COC(F)(F)F + NO = ON=C(C=CC1CCC1)COC(F)(F)F + O	oxime formation	-12.9	-10.7
O=C(C=CC1CO1)CF + O = O=C(CF)C(O)CC1CO1	addition of water to the C=C bond	-9.7	2.8
O=C(C=CC1CO1)CF + NO = ON=C(C=CC1CO1)CF + O	oxime formation	-12.8	-10.8
O=C(C=CC1CO1)CF + ClCl = O=C(C=CC1CO1)C(F)Cl + Cl	chlorination of a saturated carbon	-28.3	-27.3
O=C(C=CC1CO1)CF + C = CC=CC1CO1 + O=CCF	exchange of groups with methane	10.8	8.6
O=C(C=CCCO)CC1CCC1 + CN = CN=C(C=CCCO)CC1CCC1 + O	imine formation with methylamine	0.0	0.5
O=C(C=CCCO)CC1CCC1 + CO = COC(O)(C=CCCO)CC1CCC1	addition of methanol to the carbonyl group	-4.3	7.8
O=C(C=CCCO)CC1CCC1 + O = OCCC=CC(O)(O)CC1CCC1	hydration of the carbonyl group	-2.7	8.4
O=C(C=CCCO)CC1CCC1 + C#N = N#CC(O)(C=CCCO)CC1CCC1	addition of hydrogen cyanide to the carbonyl group	-7.8	2.4